Computed positions (Å), relaxed molecules. Atoms in the order of the SMILES, hydrogens last

CSCCc1ccccc1:

atom	x (Å)	y (Å)	z (Å)
C1	-2.041	0.569	-1.156
S2	-1.089	-0.191	-2.487
C3	0.546	0.533	-2.214
C4	1.452	-0.251	-1.260
C5	0.902	-0.323	0.136
C6	0.272	-1.476	0.600
C7	-0.314	-1.506	1.862
C8	-0.272	-0.382	2.678
C9	0.367	0.770	2.231
C10	0.950	0.796	0.970
H11	-1.734	0.209	-0.178
H12	-1.948	1.653	-1.201
H13	-3.080	0.298	-1.331
H14	1.010	0.583	-3.199
H15	0.409	1.557	-1.865
H16	2.432	0.234	-1.248
H17	1.589	-1.258	-1.654
H18	0.226	-2.347	-0.040
H19	-0.803	-2.407	2.205
H20	-0.729	-0.404	3.658
H21	0.412	1.645	2.865
H22	1.444	1.695	0.625

Bonds of each atom but hydrogen, with their lengths:
C1: S2 1.804, H11 1.086, H12 1.089, H13 1.088
S2: C1 1.804, C3 1.809
C3: S2 1.809, C4 1.532, H14 1.090, H15 1.090
C4: C3 1.532, C5 1.502, H16 1.094, H17 1.090
C5: C4 1.502, C6 1.393, C10 1.396
C6: C5 1.393, C7 1.392, H18 1.082
C7: C6 1.392, C8 1.390, H19 1.081
C8: C7 1.390, C9 1.391, H20 1.082
C9: C8 1.391, C10 1.389, H21 1.081
C10: C5 1.396, C9 1.389, H22 1.082

Aromatic bonds: C5:C6, C5:C10, C6:C7, C7:C8, C8:C9, C9:C10

Angles: C1–S2–C3 101°, S2–C3–C4 115°, C3–C4–C5 113°, C4–C5–C6 121°, C4–C5–C10 120°, C6–C5–C10 119°, C5–C6–C7 121°, C6–C7–C8 120°, C7–C8–C9 120°, C8–C9–C10 120°, C5–C10–C9 121°

NC/C=C\c1cccc(CC(=O)O)c1:

atom	x (Å)	y (Å)	z (Å)
N1	1.824	-1.878	-2.144
C2	0.909	-2.303	-1.080
C3	1.649	-2.399	0.218
C4	1.437	-1.664	1.317
C5	0.458	-0.569	1.459
C6	-0.327	-0.483	2.614
C7	-1.276	0.519	2.749
C8	-1.452	1.455	1.734
C9	-0.660	1.405	0.591
C10	-0.833	2.431	-0.493
C11	-1.165	1.853	-1.848
O12	-0.980	0.723	-2.214
O13	-1.683	2.800	-2.656
C14	0.298	0.402	0.472
H15	1.320	-1.812	-3.019
H16	2.168	-0.947	-1.944
H17	0.032	-1.661	-0.976
H18	0.554	-3.302	-1.342
H19	2.420	-3.160	0.257
H20	2.009	-1.901	2.207
H21	-0.198	-1.218	3.399
H22	-1.883	0.572	3.641
H23	-2.198	2.232	1.839
H24	0.087	3.006	-0.634
H25	-1.605	3.151	-0.233
H26	-1.834	2.376	-3.510
H27	0.927	0.373	-0.407

Bonds of each atom but hydrogen, with their lengths:
N1: C2 1.466, H15 1.012, H16 1.012
C2: N1 1.466, C3 1.497, H17 1.092, H18 1.092
C3: C2 1.497, C4 1.339, H19 1.084
C4: C3 1.339, C5 1.476, H20 1.084
C5: C4 1.476, C6 1.399, C14 1.394
C6: C5 1.399, C7 1.387, H21 1.083
C7: C6 1.387, C8 1.392, H22 1.080
C8: C7 1.392, C9 1.391, H23 1.082
C9: C8 1.391, C10 1.503, C14 1.392
C10: C9 1.503, C11 1.510, H24 1.094, H25 1.087
C11: C10 1.510, O12 1.202, O13 1.348
O12: C11 1.202
O13: C11 1.348, H26 0.965
C14: C5 1.394, C9 1.392, H27 1.081

Double bonds: C3=C4, C11=O12
Aromatic bonds: C5:C6, C5:C14, C6:C7, C7:C8, C8:C9, C9:C14

Angles: N1–C2–C3 110°, C2–C3–C4 127°, C3–C4–C5 126°, C4–C5–C6 120°, C4–C5–C14 122°, C6–C5–C14 119°, C5–C6–C7 121°, C6–C7–C8 120°, C7–C8–C9 120°, C8–C9–C10 120°, C8–C9–C14 119°, C10–C9–C14 121°, C9–C10–C11 114°, C10–C11–O12 127°, C10–C11–O13 111°, O12–C11–O13 122°, C5–C14–C9 121°

C=CS[C@@H](C=C)C=O:

atom	x (Å)	y (Å)	z (Å)
C1	0.419	-2.886	-0.606
C2	-0.287	-1.791	-0.323
S3	-0.192	-1.010	1.245
C4	-0.388	0.746	0.757
C5	0.673	1.229	-0.169
C6	1.569	2.150	0.177
C7	-1.791	0.829	0.206
O8	-2.048	0.913	-0.970
H9	1.138	-3.294	0.090
H10	0.271	-3.399	-1.544
H11	-1.001	-1.379	-1.027
H12	-0.352	1.273	1.712
H13	0.682	0.795	-1.160
H14	2.327	2.483	-0.515
H15	1.566	2.597	1.164
H16	-2.588	0.746	0.964

Bonds of each atom but hydrogen, with their lengths:
C1: C2 1.333, H9 1.081, H10 1.079
C2: C1 1.333, S3 1.754, H11 1.084
S3: C2 1.754, C4 1.833
C4: S3 1.833, C5 1.489, C7 1.510, H12 1.091
C5: C4 1.489, C6 1.331, H13 1.082
C6: C5 1.331, H14 1.079, H15 1.084
C7: C4 1.510, O8 1.207, H16 1.103
O8: C7 1.207

Double bonds: C1=C2, C5=C6, C7=O8

Angles: C1–C2–S3 122°, C2–S3–C4 101°, S3–C4–C5 114°, S3–C4–C7 104°, C5–C4–C7 115°, C4–C5–C6 123°, C4–C7–O8 124°